Conformers, computed (gas phase, atoms numbered as in the SMILES, hydrogens last, ±0.4 kJ/mol)

O=C(O)N(CO)c1ccco1

conformer: shape | relative energy (kJ/mol)
- 1: O1-C2-O3-H12 1°; O1-C2-N4-C5 -1°; C2-N4-C5-O6 -69°; N4-C5-O6-H15 71°; C2-N4-C7-C8 94° | 0.00
- 2: O1-C2-O3-H12 0°; O1-C2-N4-C5 -178°; C2-N4-C5-O6 96°; N4-C5-O6-H15 71°; C2-N4-C7-C8 15° | 5.88
- 3: O1-C2-O3-H12 -2°; O1-C2-N4-C5 -178°; C2-N4-C5-O6 75°; N4-C5-O6-H15 -73°; C2-N4-C7-C8 2° | 8.02
- 4: O1-C2-O3-H12 -2°; O1-C2-N4-C5 7°; C2-N4-C5-O6 89°; N4-C5-O6-H15 66°; C2-N4-C7-C8 50° | 8.59

18
O=C(O)N(CO)c1ccco1 conformer 1, 0.00 kJ/mol
O -0.7529 2.7585 0.7766
C -0.8560 1.6855 0.2222
O -1.7038 1.4448 -0.7897
N -0.1167 0.5905 0.5621
C 0.8528 0.7891 1.6337
O 1.9138 1.6183 1.2590
C -0.1015 -0.5680 -0.2096
C 0.7242 -1.0012 -1.1925
C 0.2468 -2.2987 -1.5610
C -0.8277 -2.5418 -0.7714
O -1.0543 -1.5000 0.0702
H -2.1565 2.2797 -0.9517
H 0.3206 1.1985 2.4907
H 1.2668 -0.1842 1.8738
H 1.5505 2.5066 1.1862
H 1.5584 -0.4563 -1.5961
H 0.6463 -2.9551 -2.3127
H -1.5107 -3.3662 -0.6896

18
O=C(O)N(CO)c1ccco1 conformer 2, 5.88 kJ/mol
O -1.5861 1.9955 0.5237
C -0.7399 1.8335 -0.3201
O -0.3618 2.8023 -1.1809
N -0.0655 0.6626 -0.5459
C 0.9865 0.5313 -1.5472
O 2.2716 0.6863 -1.0164
C -0.2850 -0.4155 0.3125
C -1.2180 -0.7320 1.2445
C -0.8193 -2.0123 1.7579
C 0.3083 -2.3667 1.1068
O 0.6596 -1.3882 0.2095
H -0.9010 3.5644 -0.9447
H 0.8466 1.3146 -2.2787
H 0.8658 -0.4445 -2.0136
H 2.4616 -0.0919 -0.4863
H -2.0606 -0.1321 1.5247
H -1.3197 -2.5865 2.5166
H 0.9570 -3.2208 1.1375

18
O=C(O)N(CO)c1ccco1 conformer 3, 8.02 kJ/mol
O 1.9950 -0.5509 -1.3995
C 1.7975 0.0983 -0.4041
O 2.7456 0.9039 0.1466
N 0.6403 0.1520 0.3176
C 0.5455 1.0325 1.4798
O 0.4147 2.3824 1.1367
C -0.5045 -0.4680 -0.1978
C -0.7660 -1.1959 -1.3134
C -2.1562 -1.5413 -1.2164
C -2.6148 -1.0039 -0.0663
O -1.6047 -0.3386 0.5786
H 3.5235 0.7825 -0.4086
H 1.4266 0.8600 2.0915
H -0.3456 0.7557 2.0260
H 1.2665 2.6809 0.8085
H -0.0668 -1.4492 -2.0844
H -2.7292 -2.1157 -1.9217
H -3.5673 -0.9848 0.4269

18
O=C(O)N(CO)c1ccco1 conformer 4, 8.59 kJ/mol
O 2.2467 2.0902 0.6453
C 1.4841 1.1774 0.8384
O 1.5036 0.4153 1.9493
N 0.4812 0.8112 -0.0258
C 0.4204 1.4705 -1.3222
O 1.1792 0.8262 -2.3061
C -0.3698 -0.2687 0.1887
C -1.1334 -0.6889 1.2245
C -1.7956 -1.8743 0.7654
C -1.3992 -2.0684 -0.5124
O -0.5117 -1.0977 -0.8862
H 2.2394 0.7573 2.4690
H 0.8369 2.4633 -1.2035
H -0.6324 1.5234 -1.5996
H 0.7810 -0.0338 -2.4637
H -1.2060 -0.2193 2.1872
H -2.4849 -2.4883 1.3160
H -1.6395 -2.7953 -1.2645

CS(=O)(=O)[C@@H]1C[C@H](C#N)CO1

- 1: C1-S2-C5-C6 176° | 0.00
- 2: C1-S2-C5-C6 69° | 13.17
- 3: C1-S2-C5-C6 72° | 14.66
- 4: C1-S2-C5-C6 169° | 15.30
- 5: C1-S2-C5-C6 -62° | 17.31

C#CCCc1cccc(NC(C)=O)c1

- 1: C2-C3-C4-C5 -179°; C3-C4-C5-C6 93°; C8-C9-N10-C11 180°; C9-N10-C11-C12 -177° | 0.00
- 2: C2-C3-C4-C5 -66°; C3-C4-C5-C6 96°; C8-C9-N10-C11 180°; C9-N10-C11-C12 -177° | 0.34
- 3: C2-C3-C4-C5 -180°; C3-C4-C5-C6 -88°; C8-C9-N10-C11 -3°; C9-N10-C11-C12 -177° | 0.89
- 4: C2-C3-C4-C5 -65°; C3-C4-C5-C6 -86°; C8-C9-N10-C11 1°; C9-N10-C11-C12 177° | 0.89
- 5: C2-C3-C4-C5 65°; C3-C4-C5-C6 83°; C8-C9-N10-C11 -178°; C9-N10-C11-C12 177° | 1.97